Geometry of CC(=O)N[C@@H]1CCc2ccccc2[C@@H]1CN, C13H18N2O (calculated, gas phase, Å, at the energy minimum):

34
CC(=O)N[C@@H]1CCc2ccccc2[C@@H]1CN C13H18N2O
H -2.55 0.99 -2.00
H 1.78 -1.43 -0.04
C -2.47 -1.79 2.14
H 0.56 -3.27 1.96
H -2.46 1.92 0.26
H -2.33 -0.19 -0.90
H 2.25 -1.54 1.65
O 2.94 1.69 -1.76
C 1.80 0.62 -3.57
C -0.49 1.11 0.66
H 0.93 -0.01 -3.72
C -1.51 -2.78 2.25
C -0.82 -0.27 1.21
C 1.96 1.07 -2.14
N 0.95 0.73 -1.30
C 1.92 0.47 0.94
H 2.92 0.65 0.56
H 1.20 2.28 0.04
H 0.08 0.39 -1.69
C 1.59 -1.01 0.95
C -2.12 -0.55 1.63
H -1.76 -3.75 2.65
H -2.88 0.22 1.56
C -1.57 1.61 -0.31
N -1.89 0.61 -1.33
H 2.70 0.09 -3.87
H -0.50 1.80 1.51
H 1.72 1.50 -4.20
H -1.19 2.50 -0.81
C 0.92 1.22 0.07
C -0.20 -2.51 1.86
H 1.86 0.88 1.95
C 0.16 -1.27 1.34
H -3.49 -1.98 2.46

Rotational constants (GHz): 0.956, 0.373, 0.321